# Calculated effects of one substituent (isolated molecules, 298.15 K, from a machine-learned potential, ±2 kJ/mol)

## Bond dissociation enthalpy

substituent: molecule | product | bond dissociation enthalpy (kJ/mol)
dimethylamino: CN(C)CNC(=O)CP(=O)(O)O | CN(C)C[N]C(=O)CP(=O)(O)O + [H] | 452.8
methylthio: CSCNC(=O)CP(=O)(O)O | CSC[N]C(=O)CP(=O)(O)O + [H] | 458.5
H: CNC(=O)CP(=O)(O)O | C[N]C(=O)CP(=O)(O)O + [H] | 461.4
tert-butyl: CC(C)(C)CNC(=O)CP(=O)(O)O | CC(C)(C)C[N]C(=O)CP(=O)(O)O + [H] | 461.8
ethyl: CCCNC(=O)CP(=O)(O)O | CCC[N]C(=O)CP(=O)(O)O + [H] | 462.9
trifluoromethyl: O=C(CP(=O)(O)O)NCC(F)(F)F | O=C(CP(=O)(O)O)[N]CC(F)(F)F + [H] | 463.7
methyl: CCNC(=O)CP(=O)(O)O | CC[N]C(=O)CP(=O)(O)O + [H] | 464.2
chloro: O=C(CP(=O)(O)O)NCCl | O=C(CP(=O)(O)O)[N]CCl + [H] | 468.5

## Deprotonation enthalpy

substituent: molecule | product | deprotonation enthalpy (kJ/mol)
nitro: C=CC(C)C[N+](=O)[O-] | C=CC(C)[CH-][N+](=O)[O-] | 1481.4
formyl: C=CC(C)CC=O | C=CC(C)[CH-]C=O | 1509.5
acetyl: C=CC(C)CC(C)=O | C=CC(C)[CH-]C(C)=O | 1519.8
methylsulfonyl: C=CC(C)CS(C)(=O)=O | C=CC(C)[CH-]S(C)(=O)=O | 1528.5
carboxy: C=CC(C)CC(=O)O | C=CC(C)[CH-]C(=O)O | 1530.1
methoxycarbonyl: C=CC(C)CC(=O)OC | C=CC(C)[CH-]C(=O)OC | 1542.5
cyano: C=CC(C)CC#N | C=CC(C)[CH-]C#N | 1553.3
carbamoyl: C=CC(C)CC(N)=O | C=CC(C)[CH-]C(N)=O | 1553.7

## Proton affinity

substituent: molecule | product | proton affinity (kJ/mol)
bromo: O=C1CC(Br)CN1Cc1ccccc1 | [OH+]=C1CC(Br)CN1Cc1ccccc1 | 908.1
chloro: O=C1CC(Cl)CN1Cc1ccccc1 | [OH+]=C1CC(Cl)CN1Cc1ccccc1 | 908.1
methylsulfonyl: CS(=O)(=O)C1CC(=O)N(Cc2ccccc2)C1 | CS(=O)(=O)C1CC(=[OH+])N(Cc2ccccc2)C1 | 908.7
formyl: O=CC1CC(=O)N(Cc2ccccc2)C1 | O=CC1CC(=[OH+])N(Cc2ccccc2)C1 | 915.9
dimethylamino: CN(C)C1CC(=O)N(Cc2ccccc2)C1 | CN(C)C1CC(=[OH+])N(Cc2ccccc2)C1 | 928.0
carbamoyl: NC(=O)C1CC(=O)N(Cc2ccccc2)C1 | NC(=O)C1CC(=[OH+])N(Cc2ccccc2)C1 | 931.6
tert-butyl: CC(C)(C)C1CC(=O)N(Cc2ccccc2)C1 | CC(C)(C)C1CC(=[OH+])N(Cc2ccccc2)C1 | 933.7
acetamido: CC(=O)NC1CC(=O)N(Cc2ccccc2)C1 | CC(=O)NC1CC(=[OH+])N(Cc2ccccc2)C1 | 944.8